Electron affinities of radicals (computed, isolated molecules, 298.15 K, machine-learned potential, ±2 kJ/mol)

radical	anion	electron affinity (kJ/mol)
[C]#CCC(=O)SCCOC	[C-]#CCC(=O)SCCOC	327
C#C[CH]C(=O)SCCOC	C#C[CH-]C(=O)SCCOC	238
[C]#CCCC(=O)SC	[C-]#CCCC(=O)SC	297
C#CC[CH]C(=O)SC	C#CC[CH-]C(=O)SC	207
[C]#CCCC(=O)SCC(N)=O	[C-]#CCCC(=O)SCC(N)=O	361
C#CC[CH]C(=O)SCC(N)=O	C#CC[CH-]C(=O)SCC(N)=O	264
C#CCCC(=O)S[CH]C(N)=O	C#CCCC(=O)S[CH-]C(N)=O	206
C#CCCC(=O)SCC([NH])=O	C#CCCC(=O)SCC([NH-])=O	318
[C]#CCCSC(=O)Cc1ccc(OC)cc1	[C-]#CCCSC(=O)Cc1ccc(OC)cc1	313
C#CCCSC(=O)[CH]c1ccc(OC)cc1	C#CCCSC(=O)[CH-]c1ccc(OC)cc1	218
[C]#CCCSC(C)=O	[C-]#CCCSC(C)=O	295
C#CCCSC([CH2])=O	C#CCCSC([CH2-])=O	222
[C]#CCSC(=O)CCC	[C-]#CCSC(=O)CCC	318
C#CCSC(=O)[CH]CC	C#CCSC(=O)[CH-]CC	209
[C]#CCSC(=O)CS(C)(=O)=O	[C-]#CCSC(=O)CS(C)(=O)=O	354
C#CCSC(=O)[CH]S(C)(=O)=O	C#CCSC(=O)[CH-]S(C)(=O)=O	341
C#CCSC(=O)CS([CH2])(=O)=O	C#CCSC(=O)CS([CH2-])(=O)=O	254
[C]#CCSC(C)=O	[C-]#CCSC(C)=O	319
C#CCSC([CH2])=O	C#CCSC([CH2-])=O	226
C=C[CH]C(=O)SCC1CO1	C=C[CH-]C(=O)SCC1CO1	216
C=C[CH]C(=O)SCCCl	C=C[CH-]C(=O)SCCCl	224
C=CC[CH]C(=O)SC	C=CC[CH-]C(=O)SC	199
C=CCCSC(=O)[CH]B(O)O	C=CCCSC(=O)[CH-]B(O)O	273
C=CCCSC(=O)CB([O])O	C=CCCSC(=O)CB([O-])O	321